Bond lengths and angles, calculated (isolated molecules, atoms numbered as in the SMILES, hydrogens last):

C=C[C@H](F)O/C=C/CC(=O)O:

bond: length (Å)
- C1=C2: 1.329
- C2-C3: 1.487
- C3-F4: 1.387
- C3-O5: 1.387
- O5-C6: 1.368
- C6=C7: 1.330
- C7-C8: 1.493
- C8-C9: 1.507
- C9=O10: 1.201
- C9-O11: 1.350

angle: value (degrees)
- C1-C2-C3: 122.0
- C2-C3-F4: 109.1
- C2-C3-O5: 108.5
- F4-C3-O5: 108.9
- C3-O5-C6: 116.9
- O5-C6-C7: 127.3
- C6-C7-C8: 121.0
- C7-C8-C9: 112.6
- C8-C9-O10: 126.2
- C8-C9-O11: 111.1
- O10-C9-O11: 122.7

C=C[C@H](F)O/C=C\CC(=O)O:

bond: length (Å)
- C1=C2: 1.329
- C2-C3: 1.486
- C3-F4: 1.386
- C3-O5: 1.385
- O5-C6: 1.374
- C6=C7: 1.328
- C7-C8: 1.492
- C8-C9: 1.505
- C9=O10: 1.202
- C9-O11: 1.350

angle: value (degrees)
- C1-C2-C3: 122.1
- C2-C3-F4: 109.5
- C2-C3-O5: 108.8
- F4-C3-O5: 108.5
- C3-O5-C6: 114.7
- O5-C6-C7: 121.1
- C6-C7-C8: 123.4
- C7-C8-C9: 112.5
- C8-C9-O10: 126.3
- C8-C9-O11: 111.1
- O10-C9-O11: 122.6

C=C[C@H](F)O/C=C/CO:

bond: length (Å)
- C1=C2: 1.329
- C2-C3: 1.487
- C3-F4: 1.384
- C3-O5: 1.387
- O5-C6: 1.367
- C6=C7: 1.333
- C7-C8: 1.494
- C8-O9: 1.424

angle: value (degrees)
- C1-C2-C3: 122.0
- C2-C3-F4: 109.2
- C2-C3-O5: 108.5
- F4-C3-O5: 109.0
- C3-O5-C6: 117.0
- O5-C6-C7: 127.9
- C6-C7-C8: 120.4
- C7-C8-O9: 112.2

C=C[C@H](F)O/C=C\CO:

bond: length (Å)
- C1=C2: 1.329
- C2-C3: 1.486
- C3-F4: 1.386
- C3-O5: 1.385
- O5-C6: 1.373
- C6=C7: 1.330
- C7-C8: 1.494
- C8-O9: 1.424

angle: value (degrees)
- C1-C2-C3: 122.0
- C2-C3-F4: 109.4
- C2-C3-O5: 109.0
- F4-C3-O5: 108.5
- C3-O5-C6: 114.5
- O5-C6-C7: 121.9
- C6-C7-C8: 124.7
- C7-C8-O9: 111.5

C=C[C@H](F)O/C=C/O:

bond: length (Å)
- C1=C2: 1.329
- C2-C3: 1.486
- C3-F4: 1.391
- C3-O5: 1.385
- O5-C6: 1.383
- C6=C7: 1.330
- C7-O8: 1.361

angle: value (degrees)
- C1-C2-C3: 122.2
- C2-C3-F4: 109.2
- C2-C3-O5: 108.9
- F4-C3-O5: 108.6
- C3-O5-C6: 113.6
- O5-C6-C7: 119.4
- C6-C7-O8: 125.4

C=C[C@H](F)O/C=C\O:

bond: length (Å)
- C1=C2: 1.329
- C2-C3: 1.486
- C3-F4: 1.387
- C3-O5: 1.387
- O5-C6: 1.386
- C6=C7: 1.331
- C7-O8: 1.356

angle: value (degrees)
- C1-C2-C3: 122.0
- C2-C3-F4: 109.4
- C2-C3-O5: 108.8
- F4-C3-O5: 108.4
- C3-O5-C6: 114.1
- O5-C6-C7: 118.0
- C6-C7-O8: 124.1